Conformers, calculated (gas phase, atoms numbered as in the SMILES, hydrogens last, from a machine-learned potential, ±0.1 kcal/mol)

**CS(=O)(=O)[C@@]1(C(=O)O)CN[C@@H](NN)[C@H]([C@@H](O)CS(N)(=O)=O)CO1**

{"conformer": "1", "shape": "C1-S2-C5-C6 -66°; S2-C5-C6-O7 49°; C5-C6-O8-H27 -2°; N10-C11-N12-N13 -163°; C11-N12-N13-H33 -155°; hydrogen bond O8-H···O16 1.92 Å; hydrogen bond O8-H···O23 2.04 Å; hydrogen bond O16-H···O21 1.94 Å", "energy_above_the_lowest_kcal_per_mol": 0.00}
{"conformer": "2", "shape": "C1-S2-C5-C6 81°; S2-C5-C6-O7 109°; C5-C6-O8-H27 179°; N10-C11-N12-N13 -62°; C11-N12-N13-H33 -175°; hydrogen bond O16-H···O20 1.99 Å", "energy_above_the_lowest_kcal_per_mol": 3.33}
{"conformer": "3", "shape": "C1-S2-C5-C6 67°; S2-C5-C6-O7 -67°; C5-C6-O8-H27 -179°; N10-C11-N12-N13 -168°; C11-N12-N13-H33 -159°; hydrogen bond O16-H···O21 2.02 Å", "energy_above_the_lowest_kcal_per_mol": 3.61}
{"conformer": "4", "shape": "C1-S2-C5-C6 73°; S2-C5-C6-O7 -87°; C5-C6-O8-H27 -175°; N10-C11-N12-N13 54°; C11-N12-N13-H33 -46°; hydrogen bond N13-H···O21 2.25 Å", "energy_above_the_lowest_kcal_per_mol": 4.80}
{"conformer": "5", "shape": "C1-S2-C5-C6 80°; S2-C5-C6-O7 113°; C5-C6-O8-H27 179°; N10-C11-N12-N13 -65°; C11-N12-N13-H33 -38°; hydrogen bond O16-H···O21 2.07 Å", "energy_above_the_lowest_kcal_per_mol": 5.53}

**OB(O)[C@H]1C=C[C@H](Br)C=C1**

{"conformer": "1", "shape": "H11-O1-B2-O3 179°; O1-B2-O3-H12 -1°; O1-B2-C4-C5 -24°", "energy_above_the_lowest_kcal_per_mol": 0.00}
{"conformer": "2", "shape": "H11-O1-B2-O3 0°; O1-B2-O3-H12 0°; O1-B2-C4-C5 27°", "energy_above_the_lowest_kcal_per_mol": 3.57}

**CP(C)[C@@H](CC=O)CCO**

{"conformer": "1", "shape": "C1-P2-C4-C5 73°; P2-C4-C5-C6 -149°; C4-C5-C6-O7 2°; P2-C4-C8-C9 177°; C4-C8-C9-O10 -62°; hydrogen bond O10-H···O7 1.99 Å", "energy_above_the_lowest_kcal_per_mol": 0.00}
{"conformer": "2", "shape": "C1-P2-C4-C5 174°; P2-C4-C5-C6 -142°; C4-C5-C6-O7 4°; P2-C4-C8-C9 170°; C4-C8-C9-O10 -61°; hydrogen bond O10-H···O7 2.00 Å", "energy_above_the_lowest_kcal_per_mol": 0.71}
{"conformer": "3", "shape": "C1-P2-C4-C5 -45°; P2-C4-C5-C6 -157°; C4-C5-C6-O7 7°; P2-C4-C8-C9 57°; C4-C8-C9-O10 -80°", "energy_above_the_lowest_kcal_per_mol": 2.02}
{"conformer": "4", "shape": "C1-P2-C4-C5 65°; P2-C4-C5-C6 -96°; C4-C5-C6-O7 -6°; P2-C4-C8-C9 -60°; C4-C8-C9-O10 77°", "energy_above_the_lowest_kcal_per_mol": 2.12}
{"conformer": "5", "shape": "C1-P2-C4-C5 73°; P2-C4-C5-C6 -153°; C4-C5-C6-O7 -128°; P2-C4-C8-C9 -173°; C4-C8-C9-O10 -55°", "energy_above_the_lowest_kcal_per_mol": 2.15}